Computed geometry and vibrations (isolated molecules, Å, at the energy minimum)

**C#C[C@H]1CC[C@@H](C(=O)OC)N(CCCc2ccccc2)C1, C18H23NO2**

44
C18H23NO2
C -1.90 -0.29 1.00
H 2.90 -1.98 -3.98
H -2.50 2.59 2.81
C 2.49 -1.23 -3.32
H 0.89 -0.02 2.78
C -0.18 0.04 2.61
H -3.10 -0.38 -2.85
C -2.27 -0.76 -0.40
C 2.39 -0.50 0.41
O -1.71 -0.00 -1.35
C 1.45 0.69 -1.60
C 1.63 -1.67 1.04
C -2.47 1.11 1.24
C 2.17 -0.38 -1.07
H -0.11 -1.77 -0.19
C -0.66 1.46 2.93
C 0.11 2.45 2.17
H -3.55 1.09 1.07
H -1.67 -1.42 -2.86
H 1.02 1.42 -0.93
H 3.45 -0.64 0.61
H 0.72 1.65 -3.37
N -0.46 -0.30 1.22
H 2.09 0.43 0.89
H -1.51 0.29 -3.33
H -2.02 1.79 0.51
C 1.27 0.81 -2.98
C -2.03 -0.41 -2.69
C 2.69 -1.34 -1.95
H 3.25 -2.18 -1.55
H -0.48 1.64 3.99
H 1.30 3.98 1.00
H 1.88 -1.74 2.10
C -2.16 1.57 2.65
C 1.79 -0.15 -3.84
H 1.96 -2.61 0.59
H -2.40 -1.01 1.67
H -2.69 0.93 3.37
H 1.64 -0.06 -4.91
C 0.11 -1.60 0.86
H -0.68 -0.66 3.30
C 0.74 3.27 1.54
O -3.01 -1.68 -0.62
H -0.36 -2.41 1.43

Harmonic vibrations (cm^-1): 22, 26, 33, 51, 67, 80, 89, 114, 133, 144, 156, 181, 214, 236, 245, 283, 303, 331, 333, 353, 367, 406, 410, 414, 441, 485, 492, 556, 566, 611, 628, 640, 651, 695, 710, 740, 752, 758, 767, 800, 833, 844, 862, 863, 895, 919, 928, 935, 980, 988, 1001, 1004, 1018, 1034, 1041, 1051, 1059, 1076, 1093, 1101, 1114, 1129, 1154, 1167, 1174, 1184, 1198, 1209, 1219, 1233, 1238, 1247, 1274, 1277, 1313, 1317, 1324, 1334, 1337, 1358, 1368, 1378, 1379, 1384, 1394, 1400, 1413, 1435, 1478, 1484, 1487, 1490, 1492, 1493, 1495, 1503, 1504, 1506, 1533, 1631, 1653, 1787, 2168, 2912, 2934, 2942, 3034, 3035, 3042, 3050, 3052, 3062, 3064, 3080, 3095, 3096, 3108, 3117, 3144, 3162, 3171, 3184, 3187, 3190, 3201, 3460
Zero-point energy: 237.0 kcal/mol
Entropy at 298.15 K (vibrations below 60 cm^-1 counted as 60): 610.9 J/(mol K)
Rotational constants (GHz): 0.431, 0.260, 0.218

**CN(/C=C/[C@H]1CCc2ccncc2[C@H]1CN)CCO, C15H23N3O**

42
C15H23N3O
C -1.26 -2.33 0.19
C -0.20 -0.46 -2.97
H 0.62 0.54 -0.33
C -1.84 1.01 -1.73
H -1.28 0.98 2.04
C 1.29 2.01 4.57
H -2.53 -1.56 -1.33
H 1.03 2.74 5.35
H -0.38 -3.66 -1.90
H -1.90 -2.03 1.02
C 1.08 -2.02 -4.27
H -0.56 2.29 3.55
H 2.79 1.72 2.30
H 1.74 -2.24 -5.10
N 0.71 -3.06 -3.52
C -0.68 0.95 -2.72
H 0.74 3.32 2.94
C 2.01 1.46 1.59
H 0.16 1.54 -2.35
H 2.30 0.52 1.12
H -2.75 0.65 -2.21
C -1.52 -1.34 -0.97
C -0.58 -1.53 -2.15
H 0.72 -2.77 -0.04
N 0.09 -2.48 0.69
H 0.43 -1.59 1.03
N 0.75 1.30 2.29
C 0.50 2.32 3.31
C 0.65 -0.73 -4.04
O 0.96 0.73 5.07
C -0.10 -2.80 -2.49
H 2.36 2.10 4.39
H -2.40 0.22 0.19
H -2.01 2.04 -1.42
H 1.95 2.23 0.82
H 0.95 0.14 4.31
H -0.97 1.40 -3.67
H 0.96 0.07 -4.70
C -0.34 0.96 1.50
C -1.56 0.12 -0.51
C -0.32 0.57 0.22
H -1.62 -3.32 -0.11

Harmonic vibrations (cm^-1): 21, 28, 40, 66, 83, 106, 120, 153, 168, 192, 224, 230, 249, 266, 284, 296, 310, 331, 373, 381, 408, 428, 435, 448, 487, 504, 524, 541, 560, 608, 664, 725, 734, 793, 802, 816, 833, 834, 852, 877, 890, 906, 940, 957, 971, 975, 985, 993, 1011, 1021, 1076, 1078, 1094, 1098, 1118, 1126, 1137, 1151, 1184, 1187, 1194, 1205, 1216, 1229, 1244, 1250, 1258, 1273, 1282, 1304, 1317, 1332, 1338, 1353, 1368, 1375, 1377, 1383, 1400, 1406, 1408, 1421, 1442, 1447, 1461, 1483, 1490, 1497, 1500, 1501, 1516, 1527, 1527, 1606, 1640, 1669, 1703, 2980, 2981, 2983, 3011, 3023, 3031, 3034, 3041, 3075, 3080, 3086, 3090, 3096, 3106, 3143, 3156, 3161, 3167, 3172, 3185, 3512, 3596, 3778
Zero-point energy: 231.8 kcal/mol
Entropy at 298.15 K (vibrations below 60 cm^-1 counted as 60): 577.6 J/(mol K)
Rotational constants (GHz): 0.718, 0.185, 0.176

**CN(/C=C/[C@H]1CCc2ccncc2[C@@H]1CN)CCO, C15H23N3O**

42
C15H23N3O
O -3.67 0.96 3.88
H -0.32 0.39 4.29
C 2.31 -0.92 -1.47
H 0.05 -0.61 2.89
C -1.75 2.21 3.15
H 1.09 2.31 -1.36
C -0.09 0.41 3.23
H -1.87 1.63 0.64
C -0.15 0.55 -1.12
N -1.20 1.01 2.51
H 2.61 0.80 -0.27
C 3.47 -1.68 -1.44
H -0.96 -1.43 -1.10
C -0.11 0.51 0.38
H -2.36 -0.25 -4.20
C -0.73 -0.89 -3.15
H -1.05 1.08 -1.43
C 2.37 0.58 -1.32
H -3.24 0.33 3.29
C -1.07 1.08 1.13
H 4.29 -3.67 -1.52
H -2.34 2.74 2.41
C 3.39 -3.06 -1.54
H 0.20 -3.53 -1.76
H -3.13 2.72 4.71
C -0.23 -0.87 -1.70
H 4.44 -1.21 -1.34
H -0.68 -1.92 -3.51
H -2.07 1.37 5.12
H 0.84 0.97 3.07
H -0.06 -0.30 -3.77
H 3.21 0.97 -1.90
N 2.23 -3.73 -1.65
N -2.07 -0.31 -3.24
C 1.07 1.27 -1.71
H -0.95 2.88 3.49
C 1.13 -2.99 -1.68
H -2.74 -0.91 -2.77
C -2.65 1.83 4.31
H 0.70 -0.04 0.85
H 0.99 1.30 -2.80
C 1.09 -1.59 -1.61

Harmonic vibrations (cm^-1): 21, 26, 41, 63, 71, 101, 112, 123, 160, 170, 210, 218, 245, 254, 274, 298, 313, 316, 358, 372, 413, 426, 447, 467, 482, 499, 535, 541, 571, 620, 639, 696, 753, 764, 806, 819, 836, 840, 852, 879, 892, 922, 947, 965, 972, 980, 988, 997, 1013, 1048, 1073, 1078, 1095, 1100, 1115, 1117, 1140, 1153, 1174, 1180, 1196, 1206, 1219, 1220, 1242, 1248, 1255, 1274, 1286, 1300, 1322, 1333, 1336, 1352, 1367, 1374, 1376, 1380, 1384, 1408, 1416, 1420, 1444, 1446, 1460, 1481, 1490, 1496, 1501, 1517, 1520, 1526, 1528, 1611, 1641, 1658, 1706, 2978, 2982, 2994, 3006, 3011, 3027, 3040, 3072, 3074, 3075, 3090, 3092, 3093, 3104, 3140, 3141, 3158, 3167, 3168, 3185, 3502, 3591, 3765
Zero-point energy: 231.6 kcal/mol
Entropy at 298.15 K (vibrations below 60 cm^-1 counted as 60): 586.2 J/(mol K)
Rotational constants (GHz): 0.585, 0.180, 0.164

**CN(/C=C\[C@H]1CCc2ccncc2[C@@H]1CN)CCO, C15H23N3O**

42
C15H23N3O
H -3.07 -1.59 -1.36
H -1.97 1.06 -0.72
N 0.07 0.37 2.80
C 0.96 0.87 3.85
C 0.76 -1.51 -3.22
C 0.69 -0.62 1.99
H 2.64 2.20 4.02
C 2.12 0.20 -3.85
C -0.97 -0.69 0.03
H 1.43 0.05 4.41
H -1.68 0.85 3.82
H -0.72 -2.42 -1.22
H 1.63 -1.00 2.38
H -2.25 -2.99 -3.14
C 0.17 -0.76 -2.19
C -2.30 -1.25 -2.06
H -0.03 2.41 -1.19
C -1.25 0.00 3.28
H -1.22 -0.86 3.96
H -1.87 -1.04 0.53
C 2.01 1.77 3.24
C -0.93 -1.35 -1.35
H 0.86 -1.88 0.39
C -1.07 0.83 -0.14
C 1.63 1.02 -2.85
C 0.25 -1.10 0.82
H -1.91 -0.24 2.45
H -1.19 1.31 0.83
H 2.02 2.02 -2.73
H 0.67 2.44 2.06
O 1.41 2.83 2.53
H 0.35 1.46 4.54
C 0.64 0.54 -1.99
H -2.52 -0.21 -2.30
H 2.66 1.18 2.57
H -1.80 -1.69 -4.00
N 1.71 -1.06 -4.04
N -2.45 -2.02 -3.29
H 0.99 1.47 -0.13
H 2.88 0.56 -4.53
H 0.46 -2.54 -3.36
C 0.16 1.39 -0.84

Harmonic vibrations (cm^-1): 27, 39, 53, 72, 84, 104, 120, 129, 153, 169, 187, 204, 230, 268, 299, 310, 325, 338, 342, 375, 393, 422, 447, 457, 479, 510, 539, 567, 585, 615, 705, 724, 738, 746, 761, 811, 823, 844, 857, 871, 896, 909, 942, 952, 956, 956, 991, 995, 1019, 1036, 1064, 1075, 1084, 1096, 1109, 1115, 1138, 1152, 1162, 1181, 1197, 1207, 1211, 1218, 1229, 1246, 1271, 1275, 1282, 1288, 1293, 1330, 1345, 1352, 1368, 1375, 1384, 1387, 1397, 1401, 1408, 1441, 1443, 1448, 1465, 1472, 1495, 1497, 1500, 1505, 1517, 1519, 1525, 1608, 1640, 1667, 1696, 2969, 2991, 3002, 3009, 3009, 3030, 3034, 3058, 3078, 3092, 3093, 3096, 3105, 3107, 3117, 3143, 3149, 3160, 3169, 3186, 3500, 3588, 3765
Zero-point energy: 231.5 kcal/mol
Entropy at 298.15 K (vibrations below 60 cm^-1 counted as 60): 581.2 J/(mol K)
Rotational constants (GHz): 0.622, 0.234, 0.193

**N[C@H]1[C@H](CC(=O)c2cnccn2)C[C@H](S(N)(=O)=O)CC[C@H]1N, C13H21N5O3S**

43
C13H21N5O3S
H 3.81 2.04 2.49
H 1.00 1.34 -0.99
C 0.20 2.84 1.23
H 0.33 -5.23 -3.40
H 0.88 -1.50 -1.34
H 2.74 -1.25 2.53
H -3.47 -3.00 -1.44
N -2.89 -4.53 -2.71
N 3.39 1.13 2.36
C -1.33 -3.10 -1.61
O -2.25 2.39 -1.79
C -0.52 -4.73 -2.96
H -1.50 1.60 0.73
H -1.95 5.12 -0.15
C 2.18 1.24 1.54
H 2.48 1.81 0.66
H -3.25 4.06 -0.28
H 1.46 2.69 2.93
H -2.01 -5.97 -3.90
N -0.27 -3.70 -2.14
C 0.10 0.94 -0.52
C -1.82 -5.14 -3.24
O -0.30 3.92 -1.55
H -0.55 0.60 -1.32
C -0.64 2.04 0.24
O -2.05 -1.37 -0.19
N 1.82 -1.18 2.12
S -1.36 3.15 -0.97
H 0.89 3.48 0.66
H 0.39 1.32 2.77
H -0.32 -0.29 1.17
C 0.33 -1.55 -0.40
H -0.46 3.50 1.79
C 1.03 2.00 2.20
C 0.44 -0.25 0.38
C 1.80 -0.17 1.07
H 2.57 -0.47 0.35
H 1.17 -0.94 2.86
H 0.79 -2.37 0.17
N -2.27 4.17 -0.05
C -2.63 -3.51 -1.89
H 3.14 0.80 3.29
C -1.09 -1.94 -0.68

Harmonic vibrations (cm^-1): 20, 25, 33, 52, 56, 76, 103, 136, 142, 158, 182, 200, 223, 226, 247, 258, 273, 293, 303, 327, 332, 356, 374, 382, 401, 427, 434, 466, 475, 481, 498, 527, 552, 581, 604, 621, 642, 658, 719, 768, 783, 798, 831, 836, 848, 862, 887, 892, 906, 921, 957, 979, 998, 1001, 1019, 1032, 1035, 1050, 1056, 1076, 1092, 1095, 1109, 1115, 1138, 1163, 1181, 1183, 1194, 1200, 1201, 1208, 1216, 1250, 1273, 1277, 1306, 1314, 1318, 1336, 1345, 1360, 1375, 1390, 1394, 1396, 1407, 1415, 1427, 1430, 1438, 1452, 1494, 1498, 1503, 1509, 1579, 1592, 1619, 1646, 1662, 1746, 3014, 3024, 3033, 3038, 3040, 3044, 3049, 3057, 3068, 3086, 3095, 3101, 3180, 3196, 3211, 3490, 3493, 3536, 3578, 3590, 3648
Zero-point energy: 224.2 kcal/mol
Entropy at 298.15 K (vibrations below 60 cm^-1 counted as 60): 632.8 J/(mol K)
Rotational constants (GHz): 0.348, 0.153, 0.115

**N[C@H]1[C@H](CC(=O)c2cnccn2)C[C@H](S(N)(=O)=O)CC[C@@H]1N, C13H21N5O3S**

43
C13H21N5O3S
H -0.99 -0.19 -0.99
C 0.98 -1.46 -2.14
C -3.78 1.07 2.93
H -1.31 -1.88 0.88
H 1.73 -1.21 -0.13
O 2.02 -3.83 -1.85
C 1.97 0.91 -1.96
C 0.43 0.99 0.15
C -3.46 0.83 5.16
H -1.82 -0.43 5.74
N -0.52 1.86 0.85
H 2.64 2.56 0.00
S 2.34 -2.57 -2.45
C -2.28 -0.07 1.28
N 1.79 2.88 -0.44
O 3.57 -1.89 -2.12
C -2.38 0.00 4.92
C -1.01 -0.84 1.04
C 1.08 1.74 -1.03
C -0.25 -0.34 -0.19
H 1.23 0.76 0.86
C -2.68 0.24 2.69
C 0.77 -1.40 -0.63
H 2.46 1.62 -2.63
H 0.23 0.31 -3.06
H -0.04 2.73 1.06
H 0.27 2.15 -1.63
H 2.77 0.43 -1.40
N -4.17 1.38 4.17
H 0.45 -2.39 -0.30
N -1.97 -0.30 3.69
H 0.13 -1.96 -2.61
C 1.21 -0.10 -2.81
N 2.32 -2.76 -4.08
H -3.77 1.07 6.17
H 1.72 -0.26 -3.76
H 3.20 -2.49 -4.49
H -4.33 1.48 2.11
O -3.02 0.26 0.37
H -0.38 -0.82 1.93
H 2.05 -3.70 -4.33
H 2.08 3.52 -1.17
H -1.29 2.09 0.23

Harmonic vibrations (cm^-1): 20, 29, 37, 57, 60, 90, 112, 121, 148, 167, 177, 207, 220, 246, 249, 255, 269, 295, 326, 334, 343, 364, 377, 398, 408, 426, 437, 449, 480, 500, 514, 530, 534, 586, 602, 614, 629, 646, 722, 734, 770, 799, 827, 853, 870, 881, 900, 910, 926, 955, 969, 978, 994, 998, 1029, 1034, 1037, 1056, 1074, 1086, 1089, 1097, 1103, 1135, 1144, 1150, 1165, 1182, 1190, 1194, 1200, 1202, 1220, 1262, 1271, 1287, 1293, 1314, 1320, 1336, 1351, 1363, 1374, 1384, 1392, 1396, 1402, 1409, 1416, 1423, 1440, 1470, 1493, 1502, 1504, 1514, 1579, 1594, 1621, 1656, 1663, 1742, 2982, 3006, 3026, 3034, 3035, 3039, 3045, 3065, 3083, 3093, 3105, 3120, 3178, 3195, 3209, 3468, 3483, 3536, 3556, 3573, 3648
Zero-point energy: 224.4 kcal/mol
Entropy at 298.15 K (vibrations below 60 cm^-1 counted as 60): 628.3 J/(mol K)
Rotational constants (GHz): 0.545, 0.119, 0.108